**Electron affinities of radicals (calculated, isolated molecules, 298.15 K, from a machine-learned potential, ±2 kJ/mol)**

radical: anion; electron affinity (kJ/mol)
COC(=O)[CH]C(=O)C=CCC(C)=O: COC(=O)[CH-]C(=O)C=CCC(C)=O; 303
COC(=O)CC(=O)C=C[CH]C(C)=O: COC(=O)CC(=O)C=C[CH-]C(C)=O; 268
[CH2]C(=O)CC=CC(=O)CC(=O)OC: [CH2-]C(=O)CC=CC(=O)CC(=O)OC; 238